# Calculated bonds broken and formed (isolated molecules, 298.15 K, bond dissociation enthalpies in kJ/mol, machine-learned potential, ±2 kJ/mol)

CSC(C)(C)CC(C)=O + [H][H] -> CC(C)=O + CSC(C)C
Broken: C-C in CSC(C)(C)CC(C)=O 316, H-H in [H][H] 435
Formed: C-H in CC(C)=O 403, C-H in CSC(C)C 386
ΔH = 751 - 789 = -38 kJ/mol